# Calculated geometry and vibrations (gas phase, Å, at the energy minimum)

## O=[N+]([O-])[C@H]1CO[C@H]2CC[C@H]2C1, C7H11NO3

22
O=[N+]([O-])[C@H]1CO[C@H]2CC[C@H]2C1
O -2.698 1.158 -1.268
N -2.587 -0.055 -1.157
O -3.479 -0.864 -1.358
C -1.252 -0.580 -0.740
C -0.191 -0.075 -1.714
O 1.051 -0.668 -1.409
C 1.472 -0.466 -0.081
C 1.842 0.930 0.461
C 1.285 0.448 1.825
C 0.452 -0.615 1.069
C -0.929 -0.099 0.666
H -1.336 -1.662 -0.796
H -0.428 -0.369 -2.734
H -0.147 1.016 -1.662
H 2.306 -1.150 0.063
H 1.218 1.714 0.036
H 2.884 1.230 0.402
H 0.733 1.166 2.426
H 2.061 -0.010 2.433
H 0.377 -1.607 1.510
H -1.686 -0.433 1.375
H -0.946 0.992 0.653

Frequencies (harmonic, cm-1): 23, 90, 180, 186, 232, 301, 351, 374, 423, 447, 541, 626, 646, 725, 766, 771, 852, 900, 927, 931, 942, 963, 977, 1017, 1030, 1085, 1121, 1144, 1166, 1184, 1207, 1228, 1250, 1261, 1266, 1294, 1298, 1316, 1339, 1376, 1383, 1391, 1409, 1427, 1488, 1501, 1510, 1524, 1605, 3040, 3052, 3075, 3080, 3085, 3100, 3105, 3118, 3131, 3133, 3147
Zero-point energy: 485 kJ/mol
Entropy at 298.15 K (vibrations below 60 cm^-1 counted as 60): 396.7 J/(mol K)
Rotational constants (GHz): 2.380, 0.743, 0.680

## O=[N+]([O-])[C@H]1CO[C@@H]2CC[C@H]2C1, C7H11NO3

22
O=[N+]([O-])[C@H]1CO[C@@H]2CC[C@H]2C1
O -1.937 1.225 3.157
N -1.342 1.516 2.131
O -1.060 2.653 1.780
C -0.928 0.399 1.224
C -1.704 0.582 -0.102
O -1.377 -0.400 -1.072
C 0.018 -0.323 -1.237
C 0.890 -1.298 -2.028
C 1.982 -0.980 -0.951
C 0.807 -0.666 0.005
C 0.601 0.385 1.071
H -1.265 -0.504 1.725
H -1.489 1.583 -0.489
H -2.771 0.496 0.091
H 0.282 0.697 -1.551
H 0.540 -2.323 -1.924
H 1.101 -1.072 -3.069
H 2.661 -1.779 -0.669
H 2.549 -0.089 -1.216
H 0.430 -1.628 0.363
H 0.943 1.363 0.731
H 1.069 0.162 2.030

Frequencies (harmonic, cm-1): 31, 90, 181, 215, 259, 303, 347, 362, 381, 487, 532, 559, 634, 728, 762, 788, 835, 888, 900, 911, 950, 974, 1016, 1044, 1067, 1109, 1123, 1146, 1177, 1198, 1200, 1223, 1238, 1260, 1270, 1290, 1313, 1318, 1340, 1374, 1390, 1414, 1429, 1442, 1492, 1504, 1511, 1517, 1606, 2968, 3026, 3035, 3054, 3079, 3084, 3107, 3119, 3132, 3145, 3155
Zero-point energy: 485 kJ/mol
Entropy at 298.15 K (vibrations below 60 cm^-1 counted as 60): 395.8 J/(mol K)
Rotational constants (GHz): 2.678, 0.687, 0.618

## O=[N+]([O-])[C@H]1CO[C@@H]2CC[C@@H]2C1, C7H11NO3

22
O=[N+]([O-])[C@H]1CO[C@@H]2CC[C@@H]2C1
O 2.684 2.068 -1.627
N 2.486 0.977 -1.115
O 3.351 0.147 -0.868
C 1.079 0.619 -0.759
C 0.719 -0.732 -1.366
O -0.653 -0.958 -1.135
C -0.930 -1.201 0.237
C -2.347 -0.695 0.524
C -1.734 0.672 0.914
C -0.390 -0.064 1.136
C 0.941 0.561 0.755
H 0.466 1.397 -1.203
H 0.866 -0.729 -2.445
H 1.339 -1.518 -0.924
H -0.661 -2.230 0.490
H -2.780 -1.202 1.384
H -3.035 -0.732 -0.316
H -1.696 1.348 0.062
H -2.156 1.193 1.768
H -0.348 -0.422 2.165
H 1.041 1.557 1.189
H 1.757 -0.056 1.134

Frequencies (harmonic, cm-1): 21, 87, 164, 186, 235, 290, 334, 358, 375, 490, 534, 628, 666, 721, 766, 794, 852, 872, 908, 928, 948, 964, 974, 1009, 1068, 1079, 1115, 1149, 1160, 1163, 1210, 1250, 1261, 1266, 1280, 1292, 1297, 1327, 1342, 1366, 1370, 1391, 1399, 1422, 1476, 1494, 1501, 1513, 1606, 3029, 3037, 3044, 3073, 3079, 3082, 3095, 3117, 3134, 3138, 3149
Zero-point energy: 484 kJ/mol
Entropy at 298.15 K (vibrations below 60 cm^-1 counted as 60): 398.5 J/(mol K)
Rotational constants (GHz): 2.648, 0.709, 0.656

## CCc1nccnc1/N=C/[C@H]1CSC[C@H]2[C@@H]1NCC[C@H]2C(=O)OC, C17H24N4O2S

48
CCc1nccnc1/N=C/[C@H]1CSC[C@H]2[C@@H]1NCC[C@H]2C(=O)OC
C -1.020 -2.022 1.866
C -0.215 -2.815 0.835
C -1.091 -3.297 -0.280
N -1.592 -4.527 -0.201
C -2.415 -4.918 -1.181
C -2.747 -4.084 -2.233
N -2.261 -2.842 -2.328
C -1.440 -2.457 -1.359
N -0.860 -1.178 -1.417
C -1.614 -0.211 -1.757
C -1.110 1.193 -1.909
C -2.084 2.163 -1.240
S -2.138 1.946 0.553
C -0.376 2.197 0.872
C 0.496 1.221 0.089
C 0.332 1.368 -1.435
N 0.867 2.623 -1.960
C 2.278 2.788 -1.621
C 2.570 2.680 -0.127
C 1.997 1.377 0.417
C 2.225 1.238 1.901
O 2.561 2.121 2.648
O 1.976 -0.019 2.310
C 2.133 -0.230 3.717
H -1.803 -2.643 2.297
H -1.489 -1.148 1.410
H -0.373 -1.673 2.670
H 0.233 -3.690 1.304
H 0.579 -2.189 0.429
H -2.807 -5.924 -1.121
H -3.410 -4.413 -3.022
H -2.676 -0.374 -1.967
H -1.116 1.416 -2.983
H -1.831 3.197 -1.479
H -3.100 1.988 -1.595
H -0.251 2.053 1.946
H -0.125 3.238 0.660
H 0.195 0.210 0.363
H 0.919 0.568 -1.893
H 0.347 3.408 -1.584
H 2.832 2.013 -2.159
H 2.614 3.749 -2.008
H 2.136 3.527 0.406
H 3.645 2.718 0.054
H 2.503 0.533 -0.061
H 1.456 0.413 4.274
H 1.895 -1.274 3.885
H 3.155 -0.016 4.019

Frequencies (harmonic, cm-1): 25, 29, 44, 49, 68, 79, 97, 100, 118, 130, 146, 155, 170, 184, 199, 209, 229, 242, 254, 292, 309, 318, 323, 344, 365, 372, 422, 455, 471, 501, 513, 534, 550, 587, 602, 613, 644, 664, 704, 748, 761, 774, 789, 798, 818, 825, 847, 862, 868, 876, 906, 910, 917, 954, 960, 981, 988, 989, 992, 1015, 1050, 1055, 1060, 1073, 1086, 1104, 1129, 1131, 1146, 1153, 1180, 1185, 1189, 1202, 1206, 1212, 1219, 1231, 1240, 1271, 1274, 1286, 1298, 1304, 1309, 1326, 1331, 1333, 1355, 1359, 1364, 1385, 1390, 1398, 1406, 1409, 1416, 1441, 1470, 1472, 1479, 1480, 1490, 1492, 1496, 1500, 1504, 1504, 1508, 1516, 1579, 1612, 1705, 1790, 3006, 3028, 3028, 3034, 3041, 3042, 3043, 3049, 3051, 3061, 3062, 3089, 3092, 3099, 3100, 3103, 3107, 3119, 3124, 3145, 3175, 3180, 3197, 3504
Zero-point energy: 1060 kJ/mol
Entropy at 298.15 K (vibrations below 60 cm^-1 counted as 60): 661.4 J/(mol K)
Rotational constants (GHz): 0.321, 0.162, 0.132

## CN(C)/C=C(\O)Cc1ccccc1, C11H15NO

28
CN(C)/C=C(\O)Cc1ccccc1
C 0.205 3.010 1.283
N 0.487 1.688 1.832
C 1.903 1.566 2.161
C 0.081 0.658 0.925
C -0.858 -0.202 1.333
O -1.406 -0.095 2.571
C -1.425 -1.346 0.553
C -0.840 -1.491 -0.823
C -1.395 -0.810 -1.905
C -0.833 -0.912 -3.173
C 0.295 -1.700 -3.374
C 0.855 -2.386 -2.301
C 0.289 -2.280 -1.035
H 0.761 3.194 0.353
H -0.859 3.095 1.072
H 0.484 3.772 2.009
H 2.175 2.333 2.885
H 2.540 1.682 1.274
H 2.090 0.587 2.596
H 0.535 0.593 -0.058
H -0.956 0.674 2.960
H -2.507 -1.206 0.495
H -1.263 -2.257 1.133
H -2.271 -0.193 -1.751
H -1.276 -0.379 -4.003
H 0.732 -1.782 -4.359
H 1.729 -3.003 -2.450
H 0.727 -2.812 -0.201

Frequencies (harmonic, cm-1): 29, 35, 57, 70, 127, 161, 232, 250, 266, 326, 338, 392, 410, 411, 417, 485, 592, 596, 629, 630, 710, 724, 768, 794, 844, 859, 909, 927, 940, 948, 986, 1004, 1020, 1050, 1060, 1079, 1100, 1122, 1172, 1173, 1198, 1200, 1207, 1232, 1235, 1305, 1321, 1333, 1362, 1365, 1419, 1440, 1469, 1484, 1488, 1492, 1503, 1506, 1519, 1535, 1634, 1656, 1740, 2967, 2970, 3037, 3078, 3080, 3081, 3131, 3133, 3142, 3171, 3172, 3186, 3195, 3207, 3623
Zero-point energy: 631 kJ/mol
Entropy at 298.15 K (vibrations below 60 cm^-1 counted as 60): 472.7 J/(mol K)
Rotational constants (GHz): 1.333, 0.438, 0.402

## C=C(C)C(=O)C(=O)c1ccc(C)cc1, C12H12O2

26
C=C(C)C(=O)C(=O)c1ccc(C)cc1
C -0.279 -3.422 -0.715
C -0.380 -2.617 -1.780
C -1.142 -2.961 -3.021
C 0.248 -1.276 -1.765
O 0.110 -0.488 -2.682
C 1.134 -0.866 -0.588
O 2.148 -1.504 -0.382
C 0.747 0.318 0.212
C -0.431 1.023 -0.029
C -0.766 2.110 0.771
C 0.061 2.513 1.816
C -0.294 3.688 2.680
C 1.241 1.797 2.050
C 1.582 0.713 1.262
H 0.295 -3.145 0.156
H -0.764 -4.389 -0.707
H -1.914 -2.218 -3.216
H -1.603 -3.942 -2.926
H -0.480 -2.960 -3.885
H -1.078 0.740 -0.846
H -1.680 2.654 0.575
H -1.234 4.138 2.368
H -0.389 3.386 3.723
H 0.483 4.451 2.630
H 1.893 2.100 2.859
H 2.491 0.156 1.439

Frequencies (harmonic, cm-1): 5, 29, 39, 52, 101, 134, 163, 184, 237, 265, 298, 317, 348, 380, 410, 422, 447, 486, 612, 631, 646, 664, 707, 756, 798, 822, 843, 860, 897, 961, 969, 977, 1002, 1010, 1021, 1040, 1065, 1072, 1126, 1135, 1204, 1242, 1284, 1334, 1342, 1381, 1418, 1419, 1440, 1454, 1481, 1494, 1498, 1502, 1549, 1619, 1657, 1681, 1714, 1726, 3042, 3049, 3108, 3118, 3133, 3141, 3156, 3176, 3182, 3206, 3208, 3250
Zero-point energy: 545 kJ/mol
Entropy at 298.15 K (vibrations below 60 cm^-1 counted as 60): 495.0 J/(mol K)
Rotational constants (GHz): 1.637, 0.359, 0.328